## Tautomeric equilibria (calculated, gas phase, 298.15 K, ±1.7 kJ/mol)

{"tautomer_a": "CNC(=O)CNC(C)=O", "tautomer_b": "CN=C(O)CNC(C)=O", "delta_h_a_to_b_kj_per_mol": 51, "delta_g_a_to_b_kj_per_mol": 54, "b_at_equilibrium": "<1"}
{"tautomer_a": "CNC(=O)CNC(C)=O", "tautomer_b": "CNC(=O)CN=C(C)O", "delta_h_a_to_b_kj_per_mol": 49, "delta_g_a_to_b_kj_per_mol": 54, "b_at_equilibrium": "<1"}
{"tautomer_a": "CNC(=O)CNC(C)=O", "tautomer_b": "CNC(O)=CNC(C)=O", "delta_h_a_to_b_kj_per_mol": 93, "delta_g_a_to_b_kj_per_mol": 98, "b_at_equilibrium": "<1"}
{"tautomer_a": "CNC(=O)CNC(C)=O", "tautomer_b": "CN=C(O)CN=C(C)O", "delta_h_a_to_b_kj_per_mol": 112, "delta_g_a_to_b_kj_per_mol": 112, "b_at_equilibrium": "<1"}